Reaction thermochemistry (calculated, gas phase, 298.15 K, machine-learned potential, ±3 kJ/mol):

reaction: type; reaction enthalpy (kJ/mol)
COC(=O)c1cc2cccc(C#N)c2[nH]1 + C ⇌ C#N + COC(=O)c1cc2cccc(C)c2[nH]1: exchange of groups with methane; 37
COC(=O)c1cc2cccc(C#N)c2[nH]1 + ClCl ⇌ COC(=O)c1cc2c(Cl)ccc(C#N)c2[nH]1 + Cl: chlorination of the aromatic ring; -123
COc1ccc(CCCF)cc1 + C ⇌ CCF + CCc1ccc(OC)cc1: exchange of groups with methane; 14
COc1ccc(CCCF)cc1 + ClCl ⇌ COc1ccc(CCCF)cc1Cl + Cl: chlorination of the aromatic ring; -117
C#CCC(N)CO ⇌ C#CCC(=C)N + O: loss of water; 22
C#CCC(N)CO + C ⇌ C#CCC(C)N + CO: exchange of groups with methane; 31